Conformers of CC(=O)NN1CCN(Cc2ccccc2)CC1, computed (isolated molecules, atoms numbered as in the SMILES, hydrogens last, from a machine-learned potential, ±0.004 eV):

conformer	shape	relative energy (eV)
1	C1-C2-N4-N5 -12°; C2-N4-N5-C6 132°; C7-N8-C9-C10 173°; N8-C9-C10-C11 -54°; N4 on N5 equatorial; C9 on N8 equatorial	0.000
2	C1-C2-N4-N5 4°; C2-N4-N5-C6 -124°; C7-N8-C9-C10 -66°; N8-C9-C10-C11 -51°; N4 on N5 equatorial; C9 on N8 equatorial	0.001
3	C1-C2-N4-N5 -180°; C2-N4-N5-C6 -63°; C7-N8-C9-C10 172°; N8-C9-C10-C11 132°; N4 on N5 equatorial; C9 on N8 equatorial	0.038
4	C1-C2-N4-N5 178°; C2-N4-N5-C6 64°; C7-N8-C9-C10 -68°; N8-C9-C10-C11 -43°; N4 on N5 equatorial; C9 on N8 equatorial	0.040